Conformers (computed, isolated molecules, atoms numbered as in the SMILES, hydrogens last, machine-learned potential, ±0.4 kJ/mol)

CCC/C=C\c1cccc(CN)c1

| conformer | shape | energy above the lowest (kJ/mol) |
| --- | --- | --- |
| 1 | C1-C2-C3-C4 -180°; C2-C3-C4-C5 -110°; C4-C5-C6-C7 -140°; C9-C10-C11-N12 -82°; C10-C11-N12-H28 -57° | 0.00 |
| 2 | C1-C2-C3-C4 -179°; C2-C3-C4-C5 -109°; C4-C5-C6-C7 41°; C9-C10-C11-N12 -87°; C10-C11-N12-H28 59° | 0.34 |
| 3 | C1-C2-C3-C4 -179°; C2-C3-C4-C5 -109°; C4-C5-C6-C7 40°; C9-C10-C11-N12 -46°; C10-C11-N12-H28 178° | 0.77 |
| 4 | C1-C2-C3-C4 -66°; C2-C3-C4-C5 131°; C4-C5-C6-C7 41°; C9-C10-C11-N12 -151°; C10-C11-N12-H28 -177° | 1.70 |
| 5 | C1-C2-C3-C4 -61°; C2-C3-C4-C5 -108°; C4-C5-C6-C7 -142°; C9-C10-C11-N12 -85°; C10-C11-N12-H28 58° | 2.50 |

CCCOc1cccc(OC(C)=O)c1

| conformer | shape | energy above the lowest (kJ/mol) |
| --- | --- | --- |
| 1 | C1-C2-C3-O4 63°; C2-C3-O4-C5 -175°; C3-O4-C5-C6 175°; C8-C9-O10-C11 -127°; C9-O10-C11-C12 179° | 0.00 |
| 2 | C1-C2-C3-O4 179°; C2-C3-O4-C5 -178°; C3-O4-C5-C6 177°; C8-C9-O10-C11 -128°; C9-O10-C11-C12 180° | 0.56 |
| 3 | C1-C2-C3-O4 63°; C2-C3-O4-C5 -180°; C3-O4-C5-C6 1°; C8-C9-O10-C11 -64°; C9-O10-C11-C12 180° | 1.08 |
| 4 | C1-C2-C3-O4 -63°; C2-C3-O4-C5 -180°; C3-O4-C5-C6 179°; C8-C9-O10-C11 -77°; C9-O10-C11-C12 179° | 1.19 |
| 5 | C1-C2-C3-O4 63°; C2-C3-O4-C5 180°; C3-O4-C5-C6 2°; C8-C9-O10-C11 -94°; C9-O10-C11-C12 179° | 1.54 |

CS[C@H](C)CS(C)(=O)=O

| conformer | shape | energy above the lowest (kJ/mol) |
| --- | --- | --- |
| 1 | C1-S2-C3-C4 -163°; S2-C3-C5-S6 -161°; C3-C5-S6-C7 174° | 0.00 |
| 2 | C1-S2-C3-C4 -75°; S2-C3-C5-S6 -81°; C3-C5-S6-C7 84° | 0.51 |
| 3 | C1-S2-C3-C4 -68°; S2-C3-C5-S6 -169°; C3-C5-S6-C7 165° | 2.20 |
| 4 | C1-S2-C3-C4 56°; S2-C3-C5-S6 -168°; C3-C5-S6-C7 165° | 2.88 |
| 5 | C1-S2-C3-C4 -165°; S2-C3-C5-S6 -158°; C3-C5-S6-C7 73° | 2.95 |